Bond strengths (calculated, gas phase, 298.15 K, some bonds left out, ±0.02 eV):

**CC(C[N+](=O)[O-])N(C)C**

bond  radicals formed                                  bond dissociation enthalpy (eV)
C-H   [CH2]C(C[N+](=O)[O-])N(C)C + hydrogen atom, [H]  4.437
C-H   CC([CH][N+](=O)[O-])N(C)C + hydrogen atom, [H]   4.214
C-H   [CH2]N(C)C(C)C[N+](=O)[O-] + hydrogen atom, [H]  3.999
C-H   C[C](C[N+](=O)[O-])N(C)C + hydrogen atom, [H]    3.855
C-C   C[CH]N(C)C + [CH2][N+](=O)[O-]                   3.562
C-C   methyl radical, [CH3] + CN(C)[CH]C[N+](=O)[O-]   3.407
C-N   C[CH]C[N+](=O)[O-] + C[N]C                       3.360
C-N   C[N]C(C)C[N+](=O)[O-] + methyl radical, [CH3]    3.347
C-N   [CH2]C(C)N(C)C + O=[N+][O-]                      2.700

**C1NCC2OCOC2N1**

bond  radicals formed                        bond dissociation enthalpy (eV)
N-H   C1[N]C2OCOC2CN1 + hydrogen atom, [H]   4.344
C-H   C1NC[C]2OCOC2N1 + hydrogen atom, [H]   4.227
N-H   C1[N]CC2OCOC2N1 + hydrogen atom, [H]   4.214
C-H   C1NCC2OCO[C]2N1 + hydrogen atom, [H]   4.115
C-H   [CH]1OC2CNCNC2O1 + hydrogen atom, [H]  4.038
C-H   [CH]1NCNC2OCOC12 + hydrogen atom, [H]  3.994
C-H   [CH]1NCC2OCOC2N1 + hydrogen atom, [H]  3.975

**NC(=O)C1CCN(O)C1**

bond  radicals formed                           bond dissociation enthalpy (eV)
N-H   [NH]C(=O)C1CCN(O)C1 + hydrogen atom, [H]  4.899
C-N   amino radical, [NH2] + O=[C]C1CCN(O)C1    4.336
C-H   NC(=O)C1[CH]CN(O)C1 + hydrogen atom, [H]  4.281
C-H   NC(=O)C1C[CH]N(O)C1 + hydrogen atom, [H]  4.108
C-H   NC(=O)C1[CH]N(O)CC1 + hydrogen atom, [H]  4.055
C-H   NC(=O)[C]1CCN(O)C1 + hydrogen atom, [H]   4.015
C-C   N[C]=O + ON1C[CH]CC1                      3.758
O-H   NC(=O)C1CCN([O])C1 + hydrogen atom, [H]   3.264
N-O   NC(=O)C1CC[N]C1 + hydroxyl radical, [OH]  2.653

**C#CCCCCN**

bond  radicals formed                     bond dissociation enthalpy (eV)
C-H   [C]#CCCCCN + hydrogen atom, [H]     5.763
C-C   [C]#C + [CH2]CCCN                   5.446
C-H   C#CC[CH]CCN + hydrogen atom, [H]    4.319
N-H   C#CCCCC[NH] + hydrogen atom, [H]    4.317
C-H   C#CCC[CH]CN + hydrogen atom, [H]    4.306
C-H   C#CCCC[CH]N + hydrogen atom, [H]    3.982
C-C   C#CC[CH2] + [CH2]CN                 3.922
C-H   C#C[CH]CCCN + hydrogen atom, [H]    3.875
C-N   C#CCCC[CH2] + amino radical, [NH2]  3.710
C-C   C#CCC[CH2] + [CH2]N                 3.565
C-C   C#C[CH2] + [CH2]CCN                 3.412

**N=Cc1ccco1**

bond  radicals formed                    bond dissociation enthalpy (eV)
C-H   N=Cc1[c]cco1 + hydrogen atom, [H]  5.216
C-H   N=Cc1c[c]co1 + hydrogen atom, [H]  5.208
C-H   N=Cc1cc[c]o1 + hydrogen atom, [H]  5.203
C-C   [CH]=N + [c]1ccco1                 4.899
C-H   N=[C]c1ccco1 + hydrogen atom, [H]  4.237
N-H   [N]=Cc1ccco1 + hydrogen atom, [H]  4.013

**CP(C)C(O)(O)CC#N**

bond  radicals formed                            bond dissociation enthalpy (eV)
C-C   [CH2]C(O)(O)P(C)C + [C]#N                  5.170
C-H   [CH2]P(C)C(O)(O)CC#N + hydrogen atom, [H]  4.212
C-O   CP(C)[C](O)CC#N + hydroxyl radical, [OH]   4.094
C-H   CP(C)C(O)(O)[CH]C#N + hydrogen atom, [H]   4.012
C-C   CP(C)[C](O)O + [CH2]C#N                    3.333
C-P   methyl radical, [CH3] + C[P]C(O)(O)CC#N    3.281
C-P   C[P]C + N#CC[C](O)O                        2.902

**CC(C)(Br)CF**

bond  radicals formed                       bond dissociation enthalpy (eV)
C-F   [CH2]C(C)(C)Br + fluorine atom, [F]   4.797
C-H   [CH2]C(C)(Br)CF + hydrogen atom, [H]  4.354
C-H   CC(C)(Br)[CH]F + hydrogen atom, [H]   4.253
C-C   C[C](C)Br + [CH2]F                    3.909
C-C   methyl radical, [CH3] + C[C](Br)CF    3.895
C-Br  C[C](C)CF + bromine atom, [Br]        3.065

**CS(=O)(=O)CCC(=O)O**

bond  radicals formed                              bond dissociation enthalpy (eV)
O-H   CS(=O)(=O)CCC([O])=O + hydrogen atom, [H]    4.815
C-O   CS(=O)(=O)CC[C]=O + hydroxyl radical, [OH]   4.769
C-H   [CH2]S(=O)(=O)CCC(=O)O + hydrogen atom, [H]  4.516
C-H   CS(=O)(=O)[CH]CC(=O)O + hydrogen atom, [H]   4.375
C-H   CS(=O)(=O)C[CH]C(=O)O + hydrogen atom, [H]   4.062
C-C   [CH2]CS(C)(=O)=O + O=[C]O                    3.988
C-C   [CH2]S(C)(=O)=O + [CH2]C(=O)O                3.866
C-S   C[S](=O)=O + [CH2]CC(=O)O                    3.121
C-S   methyl radical, [CH3] + O=C(O)CC[S](=O)=O    3.120